Bonds broken and formed, calculated (gas phase, 298.15 K, bond dissociation enthalpies in kJ/mol, machine-learned potential, ±1.7 kJ/mol)

N#CC=CF + [H][H] → F + C=CC#N
Broken: F-C in N#CC=CF 523.4, H-H in [H][H] 435.4
Formed: F-H in F 570.3, C-H in C=CC#N 474.5
ΔH = 958.8 - 1044.8 = -86.0 kJ/mol